**Isomers, computed (gas phase, 298.15 K, ±1.2 kJ/mol)**

C14H16N2O2

| isomer | relative enthalpy (kJ/mol) |
| --- | --- |
| N#CC[C@@H]1CC[C@H](c2ccc([N+](=O)[O-])cc2)CC1 | 7.6 |
| N#CC[C@@H]1CC[C@@H](c2ccc([N+](=O)[O-])cc2)CC1 | 0.0 |

C9H7F3O

| isomer | relative enthalpy (kJ/mol) |
| --- | --- |
| C#CCC(=O)/C(=C/C=C)C(F)(F)F | 3.8 |
| C#CCC(=O)/C(=C\C=C)C(F)(F)F | 0.0 |

C6H7ClO2

| isomer | relative enthalpy (kJ/mol) |
| --- | --- |
| C=C/C=C(/OC)C(=O)Cl | 5.8 |
| C=C/C=C(\OC)C(=O)Cl | 0.0 |

C9H10OS

| isomer | relative enthalpy (kJ/mol) |
| --- | --- |
| C=C[C@H](C=O)S/C=C/C#CC | 5.2 |
| C=C[C@H](C=O)S/C=C\C#CC | 0.0 |

C14H17N5O3S

| isomer | relative enthalpy (kJ/mol) |
| --- | --- |
| CN[C@H]1C[C@H](NC(=O)c2cc3[nH]cnc3cn2)CS[C@H](C=O)O1 | 11.1 |
| CN[C@H]1C[C@H](NC(=O)c2cc3[nH]cnc3cn2)CS[C@@H](C=O)O1 | 10.7 |
| CN[C@H]1C[C@@H](NC(=O)c2cc3[nH]cnc3cn2)CS[C@@H](C=O)O1 | 6.5 |
| CN[C@H]1C[C@@H](NC(=O)c2cc3[nH]cnc3cn2)CS[C@H](C=O)O1 | 0.0 |

C16H15N4OPS

| isomer | relative enthalpy (kJ/mol) |
| --- | --- |
| C#Cc1c(N[C@](C)(O)[P@@](C)c2ccccn2)cnc2nscc12 | 4.7 |
| C#Cc1c(N[C@](C)(O)[P@](C)c2ccccn2)cnc2nscc12 | 0.0 |

C14H21NOS

| isomer | relative enthalpy (kJ/mol) |
| --- | --- |
| C=C[C@H]1CC[C@H](Sc2nc(C(C)(C)C)co2)C1 | 0.3 |
| C=C[C@H]1CC[C@@H](Sc2nc(C(C)(C)C)co2)C1 | 0.0 |

C13H12F4O

| isomer | relative enthalpy (kJ/mol) |
| --- | --- |
| C=C[C@H](OC/C=C\c1ccc(F)cc1)C(F)(F)F | 5.2 |
| C=C[C@H](OC/C=C/c1ccc(F)cc1)C(F)(F)F | 0.0 |